Enthalpies of isomers, computed (gas phase, 298.15 K)

C11H12N2O (±3 kJ/mol):

isomer: enthalpy above the lowest of these (kJ/mol)
C#Cc1cccc(NCNC(C)=O)c1: 133
CN(C)c1cc(-c2ccccc2)on1: 171
Nc1cccc2ncc(CCO)cc12: 0

C8H17NO3S2 (±1 kJ/mol):

CS[C@H]1C[C@@H](N)OCC[C@@H]1S(C)(=O)=O: 6
CS[C@H]1C[C@@H](N)OCC[C@H]1S(C)(=O)=O: 7
CS[C@H]1C[C@H](N)OCC[C@H]1S(C)(=O)=O: 0
CS[C@H]1C[C@H](N)OCC[C@@H]1S(C)(=O)=O: 4

C7H10O3 (±0.8 kJ/mol):

C=CCOC(=O)/C=C\CO: 2
C=CCOC(=O)/C=C/CO: 0

C8H12O3S (±0.9 kJ/mol):

C[S@](=O)C1=CCC[C@H]1CC(=O)O: 2
C[S@](=O)C1=CCC[C@@H]1CC(=O)O: 0